Computed forces (±0.2 kcal/mol/Å), one bond to hydrogen stretched or pressed. Atoms in the order of the SMILES, hydrogens last

| molecule | bond | relaxed length (Å) | length (Å) | force on H, away from its neighbour (kcal/mol/Å) | energy above the relaxed shape (kcal/mol) |
| --- | --- | --- | --- | --- | --- |
| C[S@](=O)[C@@H]1CC[C@@H](B(O)O)C1=O | C6–H19 | 1.087 | 1.001 | 86.1 | 3.4 |
| CC(C)(C)/C(CN)=N/O | C4–H17 | 1.088 | 1.001 | 85.9 | 3.4 |
| CO[C@](O)(CN(C)C)C(F)F | C7–H19 | 1.098 | 1.208 | -56.8 | 3.5 |
| C=C[C@H]1O[C@H]1c1ccc(C(F)(F)F)cc1 | C1–H16 | 1.080 | 1.405 | -111.3 | 24.4 |